Deprotonation enthalpies of Brc1nc[nH]n1 (computed, gas phase, 298.15 K, ±0.018 eV)

| ion formed | atom | deprotonation enthalpy (eV) |
| --- | --- | --- |
| Brc1nc[n-]n1 | N | 14.451 |